**Computed enthalpies of isomers of C9H17NO2 (isolated molecules, 298.15 K, machine-learned potential, ±0.02 eV)**

isomer,enthalpy above the lowest of these (eV)
CC(=O)N/C=C(\O)CC(C)(C)C,0.000
CN(/C=C/C(=O)O)CC(C)(C)C,0.179
COC(=O)CN(C)/C=C/C(C)C,1.111
C=CO[C@H](/C=C/N(C)C)CCO,2.421
C=CO[C@H](/C=C/N(C)C)COC,2.953
C=CO[C@H](/C=C/COC)N(C)C,2.987